Conformers, computed (isolated molecules, atoms numbered as in the SMILES, hydrogens last, from a machine-learned potential, ±0.004 eV)

CC(=O)O[C@@H](CN)Cc1cccs1

conformer,shape,ΔE (eV)
1,C1-C2-O4-C5 180°; C2-O4-C5-C6 155°; O4-C5-C6-N7 -63°; C5-C6-N7-H20 54°; O4-C5-C8-C9 175°,0.000
2,C1-C2-O4-C5 176°; C2-O4-C5-C6 116°; O4-C5-C6-N7 -60°; C5-C6-N7-H20 61°; O4-C5-C8-C9 66°,0.008
3,C1-C2-O4-C5 -180°; C2-O4-C5-C6 82°; O4-C5-C6-N7 -173°; C5-C6-N7-H20 -166°; O4-C5-C8-C9 -66°,0.015
4,C1-C2-O4-C5 176°; C2-O4-C5-C6 92°; O4-C5-C6-N7 61°; C5-C6-N7-H20 178°; O4-C5-C8-C9 61°,0.032
5,C1-C2-O4-C5 -179°; C2-O4-C5-C6 157°; O4-C5-C6-N7 -65°; C5-C6-N7-H20 -176°; O4-C5-C8-C9 -64°,0.036

COc1c(F)c(/C=N/c2nnsn2)c(CCO)c(C=O)c1C(F)F

conformer,shape,ΔE (eV)
1,C1-O2-C3-C4 74°; C4-C6-C7-N8 170°; C7-N8-C9-N10 -26°; C6-C14-C15-C16 84°; C14-C15-C16-O17 51°; hydrogen bond O17-H···O20 1.97 Å,0.000
2,C1-O2-C3-C4 -49°; C4-C6-C7-N8 162°; C7-N8-C9-N10 -20°; C6-C14-C15-C16 83°; C14-C15-C16-O17 105°; hydrogen bond O17-H···O20 1.93 Å,0.104
3,C1-O2-C3-C4 73°; C4-C6-C7-N8 162°; C7-N8-C9-N10 24°; C6-C14-C15-C16 89°; C14-C15-C16-O17 63°,0.126
4,C1-O2-C3-C4 52°; C4-C6-C7-N8 -34°; C7-N8-C9-N10 152°; C6-C14-C15-C16 89°; C14-C15-C16-O17 -171°,0.158